## Conformers of C=Cc1cccc(NN)c1NC(=O)C1CCCCC1 (calculated, isolated molecules, atoms numbered as in the SMILES, hydrogens last, machine-learned potential, ±0.4 kJ/mol)

conformer,shape,energy above the lowest (kJ/mol)
1,C1-C2-C3-C4 39°; C6-C7-N8-N9 11°; C7-N8-N9-H27 93°; C7-C10-N11-C12 55°; C10-N11-C12-O13 -5°; C12 on C14 equatorial; hydrogen bond N8-H···O13 1.87 Å,0.00
2,C1-C2-C3-C4 -37°; C6-C7-N8-N9 -11°; C7-N8-N9-H27 -94°; C7-C10-N11-C12 -57°; C10-N11-C12-O13 7°; C12 on C14 equatorial; hydrogen bond N8-H···O13 1.88 Å,2.93
3,C1-C2-C3-C4 -37°; C6-C7-N8-N9 -12°; C7-N8-N9-H27 77°; C7-C10-N11-C12 -58°; C10-N11-C12-O13 7°; C12 on C14 equatorial; hydrogen bond N8-H···O13 1.92 Å,5.99
4,C1-C2-C3-C4 -20°; C6-C7-N8-N9 -125°; C7-N8-N9-H27 76°; C7-C10-N11-C12 119°; C10-N11-C12-O13 9°; C12 on C14 equatorial,13.49
5,C1-C2-C3-C4 124°; C6-C7-N8-N9 -126°; C7-N8-N9-H27 -165°; C7-C10-N11-C12 119°; C10-N11-C12-O13 12°; C12 on C14 equatorial,21.57